Geometry, calculated (gas phase, Å, at the energy minimum)

**NC(=O)/C=C/[C@@H]1C[C@@H]1c1ccncc1, C11H12N2O**

26
NC(=O)/C=C/[C@@H]1C[C@@H]1c1ccncc1 C11H12N2O
N -3.27 -1.04 3.00
C -2.26 -0.36 2.39
O -2.21 0.86 2.38
C -1.23 -1.22 1.76
C -0.19 -0.66 1.13
C 0.89 -1.42 0.48
C 2.29 -0.84 0.49
C 1.53 -0.88 -0.79
C 1.02 0.37 -1.43
C -0.21 0.38 -2.09
C -0.65 1.55 -2.69
N 0.05 2.69 -2.68
C 1.22 2.68 -2.04
C 1.74 1.56 -1.41
H -3.38 -2.03 2.88
H -4.04 -0.51 3.36
H -1.33 -2.29 1.82
H -0.14 0.42 1.10
H 0.81 -2.49 0.54
H 2.40 0.12 0.97
H 3.11 -1.52 0.62
H 1.81 -1.65 -1.49
H -0.82 -0.51 -2.13
H -1.60 1.57 -3.21
H 1.77 3.61 -2.04
H 2.70 1.61 -0.91

Rotational constants (GHz): 1.056, 0.399, 0.327

**NC(=O)/C=C\[C@@H]1C[C@@H]1c1ccncc1, C11H12N2O**

26
NC(=O)/C=C\[C@@H]1C[C@@H]1c1ccncc1 C11H12N2O
N 3.67 -2.71 -0.30
C 2.53 -2.24 0.28
O 2.36 -2.30 1.49
C 1.56 -1.66 -0.68
C 0.36 -1.15 -0.37
C -0.25 -1.06 0.96
C -1.76 -1.12 1.04
C -1.08 0.19 1.29
C -1.16 1.32 0.32
C -2.19 1.46 -0.59
C -2.18 2.55 -1.46
N -1.24 3.49 -1.47
C -0.25 3.35 -0.58
C -0.17 2.30 0.32
H 4.33 -3.18 0.28
H 3.77 -2.77 -1.30
H 1.87 -1.65 -1.72
H -0.22 -0.75 -1.19
H 0.32 -1.48 1.77
H -2.19 -1.64 1.88
H -2.29 -1.24 0.11
H -0.98 0.49 2.32
H -3.00 0.75 -0.64
H -2.98 2.68 -2.18
H 0.52 4.12 -0.59
H 0.67 2.23 1.01

Rotational constants (GHz): 1.377, 0.350, 0.314

**NC(=O)/C=C\[C@@H]1C[C@H]1c1ccncc1, C11H12N2O**

26
NC(=O)/C=C\[C@@H]1C[C@H]1c1ccncc1 C11H12N2O
N 0.69 3.14 3.45
C 0.35 2.09 2.65
O -0.77 2.01 2.16
C 1.43 1.10 2.47
C 1.35 -0.00 1.71
C 0.21 -0.45 0.90
C -0.01 -1.93 0.76
C 0.54 -1.17 -0.41
C -0.29 -0.91 -1.61
C -1.66 -0.69 -1.55
C -2.36 -0.45 -2.72
N -1.81 -0.43 -3.94
C -0.49 -0.64 -3.99
C 0.30 -0.88 -2.87
H 1.63 3.28 3.77
H 0.03 3.89 3.56
H 2.36 1.28 3.00
H 2.22 -0.64 1.67
H -0.65 0.18 0.89
H 0.67 -2.60 1.28
H -1.03 -2.27 0.69
H 1.59 -1.30 -0.61
H -2.19 -0.68 -0.61
H -3.43 -0.28 -2.69
H -0.04 -0.61 -4.97
H 1.36 -1.04 -2.99

Rotational constants (GHz): 1.444, 0.316, 0.290